**Calculated effects of one substituent (gas phase, 298.15 K, ±0.03 eV)**

**Bond dissociation enthalpy**

substituent	molecule	product	bond dissociation enthalpy (eV)
cyclobutyl	CP(C)CC(=O)NCC1CCC1	CP(C)CC([NH])=O + [CH2]C1CCC1	4.154
chloromethyl	CP(C)CC(=O)NCCCl	CP(C)CC([NH])=O + [CH2]CCl	4.211
H	CNC(=O)CP(C)C	[CH3] + CP(C)CC([NH])=O	4.098
allyl	C=CCCNC(=O)CP(C)C	[CH2]CC=C + CP(C)CC([NH])=O	4.216
benzyl	CP(C)CC(=O)NCCc1ccccc1	CP(C)CC([NH])=O + [CH2]Cc1ccccc1	4.260
2-hydroxyethyl	CP(C)CC(=O)NCCCO	CP(C)CC([NH])=O + [CH2]CCO	4.366

**Deprotonation enthalpy**

substituent	molecule	product	deprotonation enthalpy (eV)
methylthio	CSc1c[nH]c2cc(C3CC3)ccc12	CSc1c[n-]c2cc(C3CC3)ccc12	14.875
formyl	O=Cc1c[nH]c2cc(C3CC3)ccc12	O=Cc1c[n-]c2cc(C3CC3)ccc12	14.520
aminomethyl	NCc1c[nH]c2cc(C3CC3)ccc12	NCc1c[n-]c2cc(C3CC3)ccc12	15.047
fluoro	Fc1c[nH]c2cc(C3CC3)ccc12	Fc1c[n-]c2cc(C3CC3)ccc12	14.987
carboxy	O=C(O)c1c[nH]c2cc(C3CC3)ccc12	O=C(O)c1c[n-]c2cc(C3CC3)ccc12	14.598
acetoxy	CC(=O)Oc1c[nH]c2cc(C3CC3)ccc12	CC(=O)Oc1c[n-]c2cc(C3CC3)ccc12	14.904
ethyl	CCc1c[nH]c2cc(C3CC3)ccc12	CCc1c[n-]c2cc(C3CC3)ccc12	15.181
dimethylamino	CN(C)c1c[nH]c2cc(C3CC3)ccc12	CN(C)c1c[n-]c2cc(C3CC3)ccc12	15.179
H	c1cc2ccc(C3CC3)cc2[nH]1	c1cc2ccc(C3CC3)cc2[n-]1	15.168
ethynyl	C#Cc1c[nH]c2cc(C3CC3)ccc12	C#Cc1c[n-]c2cc(C3CC3)ccc12	14.790
methylsulfonyl	CS(=O)(=O)c1c[nH]c2cc(C3CC3)ccc12	CS(=O)(=O)c1c[n-]c2cc(C3CC3)ccc12	14.399
amino	Nc1c[nH]c2cc(C3CC3)ccc12	Nc1c[n-]c2cc(C3CC3)ccc12	15.239
acetamido	CC(=O)Nc1c[nH]c2cc(C3CC3)ccc12	CC(=O)Nc1c[n-]c2cc(C3CC3)ccc12	14.808
hydroxymethyl	OCc1c[nH]c2cc(C3CC3)ccc12	OCc1c[n-]c2cc(C3CC3)ccc12	14.938
cyclopropyl	c1cc2c(C3CC3)c[nH]c2cc1C1CC1	c1cc2c(C3CC3)c[n-]c2cc1C1CC1	15.142
methoxy	COc1c[nH]c2cc(C3CC3)ccc12	COc1c[n-]c2cc(C3CC3)ccc12	15.194
hydroxy	Oc1c[nH]c2cc(C3CC3)ccc12	Oc1c[n-]c2cc(C3CC3)ccc12	15.151
methoxycarbonyl	COC(=O)c1c[nH]c2cc(C3CC3)ccc12	COC(=O)c1c[n-]c2cc(C3CC3)ccc12	14.655
acetyl	CC(=O)c1c[nH]c2cc(C3CC3)ccc12	CC(=O)c1c[n-]c2cc(C3CC3)ccc12	14.606
nitro	O=[N+]([O-])c1c[nH]c2cc(C3CC3)ccc12	O=[N+]([O-])c1c[n-]c2cc(C3CC3)ccc12	14.237

**Hydrolysis of the C(=O)-O bond with O**

substituent	molecule	product	reaction enthalpy (eV)
nitro	CSC(N)C(=O)OC[N+](=O)[O-]	CSC(N)C(=O)O + O=[N+]([O-])CO	-0.054
hydroxymethyl	CSC(N)C(=O)OCCO	CSC(N)C(=O)O + OCCO	0.124
trifluoromethyl	CSC(N)C(=O)OCC(F)(F)F	CSC(N)C(=O)O + OCC(F)(F)F	0.089
methylsulfonyl	CSC(N)C(=O)OCS(C)(=O)=O	CS(=O)(=O)CO + CSC(N)C(=O)O	0.063
mercapto	CSC(N)C(=O)OCS	CSC(N)C(=O)O + OCS	0.096
vinyl	C=CCOC(=O)C(N)SC	C=CCO + CSC(N)C(=O)O	0.186
formyl	CSC(N)C(=O)OCC=O	CSC(N)C(=O)O + O=CCO	0.066
methylthio	CSCOC(=O)C(N)SC	CSC(N)C(=O)O + CSCO	0.094
acetyl	CSC(N)C(=O)OCC(C)=O	CC(=O)CO + CSC(N)C(=O)O	0.008
aminomethyl	CSC(N)C(=O)OCCN	CSC(N)C(=O)O + NCCO	0.135
carboxy	CSC(N)C(=O)OCC(=O)O	CSC(N)C(=O)O + O=C(O)CO	0.088
isopropyl	CSC(N)C(=O)OCC(C)C	CC(C)CO + CSC(N)C(=O)O	0.266
fluoro	CSC(N)C(=O)OCF	CSC(N)C(=O)O + OCF	0.000
H	COC(=O)C(N)SC	CO + CSC(N)C(=O)O	0.233
methyl	CCOC(=O)C(N)SC	CCO + CSC(N)C(=O)O	0.237
benzyl	CSC(N)C(=O)OCCc1ccccc1	CSC(N)C(=O)O + OCCc1ccccc1	0.239
tert-butyl	CSC(N)C(=O)OCC(C)(C)C	CC(C)(C)CO + CSC(N)C(=O)O	0.248
carbamoyl	CSC(N)C(=O)OCC(N)=O	CSC(N)C(=O)O + NC(=O)CO	0.193
cyano	CSC(N)C(=O)OCC#N	CSC(N)C(=O)O + N#CCO	0.055
chloro	CSC(N)C(=O)OCCl	CSC(N)C(=O)O + OCCl	0.053